# Reaction energies, calculated (gas phase, 298.15 K, from a machine-learned potential, ±0.8 kcal/mol)

{"reaction": "CC(=O)Nc1ccc2cc(S(C)(=O)=O)oc2c1 + nitric acid (O[N+](=O)[O-]) ⇌ CC(=O)Nc1cc([N+](=O)[O-])c2cc(S(C)(=O)=O)oc2c1 + water (O)", "delta_h_kcal_per_mol": -28.6, "delta_g_kcal_per_mol": -27.0}
{"reaction": "CC(=O)Nc1ccc2cc(S(C)(=O)=O)oc2c1 + nitric acid (O[N+](=O)[O-]) ⇌ CC(=O)Nc1ccc2cc(S(C)(=O)=O)oc2c1[N+](=O)[O-] + water (O)", "delta_h_kcal_per_mol": -24.5, "delta_g_kcal_per_mol": -22.5}
{"reaction": "CC(=O)Nc1ccc2cc(S(C)(=O)=O)oc2c1 + chlorine (ClCl) ⇌ CS(=O)(=O)c1cc2ccc(NC(=O)CCl)cc2o1 + hydrogen chloride (Cl)", "delta_h_kcal_per_mol": -26.9, "delta_g_kcal_per_mol": -25.5}
{"reaction": "CC(=O)Nc1ccc2cc(S(C)(=O)=O)oc2c1 + water (O) ⇌ acetic acid (CC(=O)O) + CS(=O)(=O)c1cc2ccc(N)cc2o1", "delta_h_kcal_per_mol": 1.2, "delta_g_kcal_per_mol": -0.3}
{"reaction": "CC(=O)Nc1ccc2cc(S(C)(=O)=O)oc2c1 + chlorine (ClCl) ⇌ CC(=O)Nc1ccc2cc(S(C)(=O)=O)oc2c1Cl + hydrogen chloride (Cl)", "delta_h_kcal_per_mol": -27.3, "delta_g_kcal_per_mol": -26.5}
{"reaction": "CC(=O)Nc1ccc2cc(S(C)(=O)=O)oc2c1 + chlorine (ClCl) ⇌ CC(=O)Nc1ccc2cc(S(=O)(=O)CCl)oc2c1 + hydrogen chloride (Cl)", "delta_h_kcal_per_mol": -22.8, "delta_g_kcal_per_mol": -22.0}
{"reaction": "CC(=O)Nc1ccc2cc(S(C)(=O)=O)oc2c1 + chlorine (ClCl) ⇌ CC(=O)Nc1cc2oc(S(C)(=O)=O)cc2cc1Cl + hydrogen chloride (Cl)", "delta_h_kcal_per_mol": -29.2, "delta_g_kcal_per_mol": -28.5}
{"reaction": "CC(=O)Nc1ccc2cc(S(C)(=O)=O)oc2c1 + methane (C) ⇌ ethane (CC) + CS(=O)(=O)c1cc2ccc(NC=O)cc2o1", "delta_h_kcal_per_mol": 8.9, "delta_g_kcal_per_mol": 8.6}
{"reaction": "N#Cc1nc2cnc(CN)cc2s1 + nitric acid (O[N+](=O)[O-]) ⇌ N#Cc1nc2cnc(CN)c([N+](=O)[O-])c2s1 + water (O)", "delta_h_kcal_per_mol": -24.6, "delta_g_kcal_per_mol": -22.5}
{"reaction": "N#Cc1nc2cnc(CN)cc2s1 + chlorine (ClCl) ⇌ N#Cc1nc2c(Cl)nc(CN)cc2s1 + hydrogen chloride (Cl)", "delta_h_kcal_per_mol": -29.2, "delta_g_kcal_per_mol": -28.7}
{"reaction": "N#Cc1nc2cnc(CN)cc2s1 + chlorine (ClCl) ⇌ N#Cc1nc2cnc(CN)c(Cl)c2s1 + hydrogen chloride (Cl)", "delta_h_kcal_per_mol": -27.0, "delta_g_kcal_per_mol": -26.7}
{"reaction": "N#Cc1nc2cnc(CN)cc2s1 + water (O) ⇌ NCc1cc2sc(C(N)=O)nc2cn1", "delta_h_kcal_per_mol": -26.2, "delta_g_kcal_per_mol": -14.9}
{"reaction": "N#Cc1nc2cnc(CN)cc2s1 + chlorine (ClCl) ⇌ N#Cc1nc2cnc(C(N)Cl)cc2s1 + hydrogen chloride (Cl)", "delta_h_kcal_per_mol": -33.6, "delta_g_kcal_per_mol": -32.6}
{"reaction": "N#Cc1nc2cnc(CN)cc2s1 + nitric acid (O[N+](=O)[O-]) ⇌ N#Cc1nc2c([N+](=O)[O-])nc(CN)cc2s1 + water (O)", "delta_h_kcal_per_mol": -22.9, "delta_g_kcal_per_mol": -21.9}
{"reaction": "N#Cc1nc2cnc(CN)cc2s1 + methane (C) ⇌ hydrogen cyanide (C#N) + Cc1nc2cnc(CN)cc2s1", "delta_h_kcal_per_mol": -0.1, "delta_g_kcal_per_mol": -1.0}
{"reaction": "COc1cc([N+](=O)[O-])oc1C(=O)O + methanol (CO) ⇌ COC(=O)c1oc([N+](=O)[O-])cc1OC + water (O)", "delta_h_kcal_per_mol": -5.2, "delta_g_kcal_per_mol": -4.0}
{"reaction": "COc1cc([N+](=O)[O-])oc1C(=O)O + methane (C) ⇌ COc1cc([N+](=O)[O-])oc1C + formic acid (O=CO)", "delta_h_kcal_per_mol": 3.2, "delta_g_kcal_per_mol": 0.7}
{"reaction": "COc1cc([N+](=O)[O-])oc1C(=O)O + chlorine (ClCl) ⇌ COc1c(C(=O)O)oc([N+](=O)[O-])c1Cl + hydrogen chloride (Cl)", "delta_h_kcal_per_mol": -21.8, "delta_g_kcal_per_mol": -21.3}
{"reaction": "COc1cc([N+](=O)[O-])oc1C(=O)O + 3 hydrogen ([H][H]) ⇌ COc1cc(N)oc1C(=O)O + 2 water (O)", "delta_h_kcal_per_mol": -119.1, "delta_g_kcal_per_mol": -115.9}
{"reaction": "COc1cc([N+](=O)[O-])oc1C(=O)O + nitric acid (O[N+](=O)[O-]) ⇌ COc1c(C(=O)O)oc([N+](=O)[O-])c1[N+](=O)[O-] + water (O)", "delta_h_kcal_per_mol": -14.1, "delta_g_kcal_per_mol": -13.1}
{"reaction": "COc1cc([N+](=O)[O-])oc1C(=O)O ⇌ COc1coc([N+](=O)[O-])c1 + carbon dioxide (O=C=O)", "delta_h_kcal_per_mol": -8.2, "delta_g_kcal_per_mol": -18.6}
{"reaction": "COc1cc([N+](=O)[O-])oc1C(=O)O + methylamine (CN) ⇌ CNC(=O)c1oc([N+](=O)[O-])cc1OC + water (O)", "delta_h_kcal_per_mol": -10.1, "delta_g_kcal_per_mol": -9.5}
{"reaction": "COc1cc([N+](=O)[O-])oc1C(=O)O + chlorine (ClCl) ⇌ O=C(O)c1oc([N+](=O)[O-])cc1OCCl + hydrogen chloride (Cl)", "delta_h_kcal_per_mol": -29.6, "delta_g_kcal_per_mol": -28.5}